# Computed isomers (isolated molecules, 298.15 K)

## C9H15N6OP (±0.3 kcal/mol)

{"isomer": "CCc1c(NN/C=N/O)n[nH]c1[P@](C)CC#N", "delta_h_relative_to_the_lowest_isomer_listed_kcal_per_mol": 3.4}
{"isomer": "CCc1c(NN/C=N\\O)n[nH]c1[P@](C)CC#N", "delta_h_relative_to_the_lowest_isomer_listed_kcal_per_mol": 0.0}

## C7H11FO3 (±0.2 kcal/mol)

{"isomer": "COCCC(=O)/C=C(/O)CF", "delta_h_relative_to_the_lowest_isomer_listed_kcal_per_mol": 6.8}
{"isomer": "COCCC(=O)/C=C(\\O)CF", "delta_h_relative_to_the_lowest_isomer_listed_kcal_per_mol": 0.0}

## C7H9NO2S2 (±0.2 kcal/mol)

{"isomer": "CS(=O)(=O)/C=N\\Cc1cccs1", "delta_h_relative_to_the_lowest_isomer_listed_kcal_per_mol": 3.0}
{"isomer": "CS(=O)(=O)/C=N/Cc1cccs1", "delta_h_relative_to_the_lowest_isomer_listed_kcal_per_mol": 0.0}

## C17H34N2O3Si (±0.3 kcal/mol)

{"isomer": "C[Si](C)(C)[C@]1(CCO)CC[C@H](NC(=O)N[C@H]2CCCOCC2)C1", "delta_h_relative_to_the_lowest_isomer_listed_kcal_per_mol": 4.6}
{"isomer": "C[Si](C)(C)[C@]1(CCO)CC[C@H](NC(=O)N[C@@H]2CCCOCC2)C1", "delta_h_relative_to_the_lowest_isomer_listed_kcal_per_mol": 2.4}
{"isomer": "C[Si](C)(C)[C@]1(CCO)CC[C@@H](NC(=O)N[C@H]2CCCOCC2)C1", "delta_h_relative_to_the_lowest_isomer_listed_kcal_per_mol": 2.0}
{"isomer": "C[Si](C)(C)[C@]1(CCO)CC[C@@H](NC(=O)N[C@@H]2CCCOCC2)C1", "delta_h_relative_to_the_lowest_isomer_listed_kcal_per_mol": 0.0}

## C8H15NO2 (±0.2 kcal/mol)

{"isomer": "CC(C)[C@H]1C[C@H](C(N)=O)CO1", "delta_h_relative_to_the_lowest_isomer_listed_kcal_per_mol": 0.5}
{"isomer": "CC(C)[C@H]1C[C@@H](C(N)=O)CO1", "delta_h_relative_to_the_lowest_isomer_listed_kcal_per_mol": 0.0}

## C12H13N (±0.2 kcal/mol)

{"isomer": "Cc1ccc(/C=C\\CCC#N)cc1", "delta_h_relative_to_the_lowest_isomer_listed_kcal_per_mol": 1.9}
{"isomer": "Cc1ccc(/C=C/CCC#N)cc1", "delta_h_relative_to_the_lowest_isomer_listed_kcal_per_mol": 0.0}

## C3H5NO2S (±0.17 kcal/mol)

{"isomer": "O=C(O)[C@H]1N[C@H]1S", "delta_h_relative_to_the_lowest_isomer_listed_kcal_per_mol": 0.5}
{"isomer": "O=C(O)[C@H]1N[C@@H]1S", "delta_h_relative_to_the_lowest_isomer_listed_kcal_per_mol": 0.0}

## C6H9NO6 (±0.6 kcal/mol)

{"isomer": "COC(=O)COC(=O)[C@H](N)C(=O)O", "delta_h_relative_to_the_lowest_isomer_listed_kcal_per_mol": 7.3}
{"isomer": "CC(=O)O[C@H](N)C(=O)OCC(=O)O", "delta_h_relative_to_the_lowest_isomer_listed_kcal_per_mol": 0.0}